# Bonds broken and formed, computed (isolated molecules, 298.15 K, bond dissociation enthalpies in kcal/mol, machine-learned potential, ±0.4 kcal/mol)

FCC(Cl)Cl + O (water) -> OC(Cl)CF + Cl (hydrogen chloride)
Broken: C-Cl in FCC(Cl)Cl 78.7, O-H in O (water) 118.6
Formed: C-O in OC(Cl)CF 95.8, Cl-H in Cl (hydrogen chloride) 103.0
ΔH = 197.3 - 198.8 = -1.5 kcal/mol